# Geometry (calculated, isolated molecules, Å, at the energy minimum)

6
CH2FNO
F 0.9198 1.3351 0.2238
O 0.2045 -0.6846 -1.1426
N -0.4469 -0.4960 0.0726
H -0.4405 0.8027 1.6363
H -0.2092 -1.4860 -1.4701
C -0.0278 0.5288 0.6800
SMILES: O/N=C\F

24
C8H12N2OS
H -2.7638 -1.3277 -1.2552
C -2.2954 -0.4384 -0.8782
C -1.0425 -0.3203 -0.3477
S -3.1211 1.0635 -0.8315
C -0.7347 1.0154 0.0719
H 0.3301 3.4059 0.9496
H 1.5831 -3.0578 0.6466
H 2.5384 1.5079 0.0465
H 0.6728 -1.0459 0.4589
H -0.2096 2.3475 2.2722
C 0.9489 -3.5079 -0.1143
H 0.5573 -4.4534 0.2489
C 0.5381 2.4745 1.4931
C -0.2105 -2.6281 -0.5130
C -1.7858 1.8671 -0.1251
H 1.5501 -3.7102 -0.9992
N 0.5371 1.3112 0.6226
C 1.5556 1.4482 -0.4190
H 1.5299 0.5846 -1.0798
H 1.5194 2.5669 1.9551
O -1.1585 -3.0484 -1.1486
H 1.3945 2.3496 -1.0236
H -1.8389 2.9174 0.1028
N -0.0945 -1.3216 -0.1331
SMILES: CC(=O)Nc1cscc1N(C)C

26
C10H11FO4
C -0.5765 3.7760 -2.6498
O 0.7100 -0.5370 1.7462
C 1.7837 -0.0549 1.0147
H -0.9564 -1.7871 3.1548
C -0.8059 -2.2578 2.1943
H -1.3344 3.0538 -2.9465
C -1.2618 -4.0083 0.5990
C -0.3682 -3.4227 -0.2855
O 1.3633 0.5615 -0.2004
C -1.4804 -3.4160 1.8407
C 0.3111 -2.2526 0.0509
C 0.9070 1.8154 -0.0579
H -2.1750 -3.8600 2.5395
O 0.9380 2.4748 0.9420
C 0.0923 -1.6824 1.2998
H -0.1974 -3.8656 -1.2565
H 0.2581 3.7371 -3.3473
H 0.9722 -1.7922 -0.6665
H 2.4510 -0.8555 0.7034
F -1.1309 5.0414 -2.6997
O 0.4234 2.2025 -1.2368
H -0.9472 3.5907 -0.5353
H 2.2787 0.6769 1.6423
H -1.7860 -4.9122 0.3260
H 0.6474 4.2448 -0.9370
C -0.1161 3.5295 -1.2345
SMILES: O=C(OCCF)OCOc1ccccc1

12
C3H4ClNO3
O 0.8688 1.6077 1.9455
C -0.2594 0.0522 -0.9018
H -0.1256 0.3986 -1.9200
O -1.5235 0.4031 -0.3151
H 0.1010 -1.6089 0.4165
H -0.2413 -2.0450 -1.2718
N 0.0504 0.8130 1.5126
H -0.3092 2.1430 -0.0838
O -0.4004 -0.1538 2.0974
C -0.3983 1.0867 0.1210
Cl 1.9903 -1.3686 -0.9811
C 0.2472 -1.3279 -0.6193
SMILES: O=[N+]([O-])[C@@H]1O[C@@H]1CCl

26
C11H14O
H 0.6924 -2.2299 1.0084
C 1.4240 1.4085 1.7692
C -0.3554 -2.1102 0.7734
C -0.6669 1.6728 2.4793
H -1.1547 1.5790 -1.3801
C 0.6151 1.7008 2.9142
C -0.8636 -2.7387 -0.4988
C 0.7796 0.8448 -0.6862
H 0.1740 2.2976 -2.3094
C -0.1576 1.4072 -1.7805
H 2.4969 1.3445 1.7231
H -1.6135 1.8374 2.9591
H -1.6114 -0.6716 -0.3167
H -1.8631 -3.1455 -0.4974
C -0.6998 -1.2485 -0.4047
H 0.9426 1.9088 3.9170
H -1.0129 -2.0917 1.6290
O -0.7157 1.3839 1.1508
C -0.0616 0.0476 -2.5062
H -0.9718 -0.3557 -2.9457
C 0.4056 -0.5937 -1.1766
H 0.7291 0.0464 -3.2549
H 1.2503 -1.2818 -1.2438
C 0.5719 1.2202 0.7272
H -0.1542 -3.2776 -1.1099
H 1.8206 1.0455 -0.9399
SMILES: c1coc([C@@H]2CC[C@@H]2C2CC2)c1

26
C11H14O
H 0.2855 -3.1554 -1.1410
C -1.2642 1.8079 1.6090
H -3.7670 1.7141 -0.5259
C -2.8898 1.7089 0.0934
H 1.9800 -1.5307 0.8649
H 1.9027 -0.2432 -2.5637
C -0.7529 1.3514 0.4362
H 1.2725 1.0162 0.8580
O -1.7422 1.2859 -0.5039
H 0.0879 -2.7598 1.9289
H 1.8988 2.3493 -1.1541
C -2.6603 2.0413 1.3852
H -3.3889 2.4041 2.0877
H -1.0528 -2.0748 0.6861
C 0.5900 0.9137 0.0128
C 0.7540 -3.0450 -0.1740
C 1.0797 -1.6471 0.2732
H -0.1337 -0.7173 -1.2105
C -0.0494 -2.3987 0.9215
H -0.7115 1.9555 2.5200
H 0.4615 1.7356 -2.0019
C 1.8475 0.1083 -1.5363
H 2.8301 0.0169 -1.0720
C 1.2320 1.4985 -1.2702
H 1.4310 -3.8403 0.0973
C 0.7595 -0.4954 -0.6207
SMILES: c1coc([C@@H]2CC[C@H]2C2CC2)c1